Calculated electron affinities of radicals (gas phase, 298.15 K, from a machine-learned potential, ±1.9 kJ/mol)

| radical | anion | electron affinity (kJ/mol) |
| --- | --- | --- |
| [O]CCCO[N+](=O)[O-] | O=[N+]([O-])OCCC[O-] | 229 |